# Calculated isomers (gas phase, 298.15 K)

## C13H20BrN3O (±0.03 eV)

isomer: enthalpy above the lowest of these (eV)
CC(=O)Nc1c(Br)cnc(N(C)C)c1C(C)(C)C: 0.000
CN[C@H]1NCc2cc(COC)ccc2C[C@H](Br)N1: 0.466

## C14H21N5OS (±0.013 eV)

O[C@H](c1cncnn1)[C@@]12NCC[C@]13C[C@H](S)CC[C@H]3CN2: 2.283
O[C@H](c1cncnn1)[C@]12NCC[C@]13C[C@H](S)CC[C@H]3CN2: 0.000
O[C@H](c1cncnn1)[C@]12NCC[C@]13C[C@@H](S)CC[C@@H]3CN2: 0.071
O[C@H](c1cncnn1)[C@]12NCC[C@@]13C[C@H](S)CC[C@H]3CN2: 0.870

## C5H5NO2S (±0.008 eV)

O/N=C\c1ccsc1O: 0.100
O/N=C/c1ccsc1O: 0.000

## C12H15NO2 (±0.011 eV)

O=[N+]([O-])[C@H]1CC[C@@H](Cc2ccccc2)C1: 0.000
O=[N+]([O-])[C@H]1CC[C@H](Cc2ccccc2)C1: 0.001

## C9H16F3NOSi (±0.011 eV)

C=C[C@H](N/C=C\OC(F)(F)F)[Si](C)(C)C: 0.000
C=C[C@H](N/C=C/OC(F)(F)F)[Si](C)(C)C: 0.101

## C7H10F2O (±0.009 eV)

C[C@H]1CC[C@H](C(F)F)C1=O: 0.000
C[C@H]1CC[C@@H](C(F)F)C1=O: 0.014

## C9H15NO3 (±0.01 eV)

CN[C@H]1CC[C@H](C(=O)O)C[C@@H]1C=O: 0.000
CN[C@H]1CC[C@@H](C(=O)O)C[C@H]1C=O: 0.009
CN[C@H]1CC[C@H](C(=O)O)C[C@H]1C=O: 0.008
CN[C@H]1CC[C@@H](C(=O)O)C[C@@H]1C=O: 0.031

## C6H9NO (±0.016 eV)

N#CCC/C=C\CO: 0.641
C=CC/C=C/C(N)=O: 0.258
C#CC/C=N/CCO: 2.217
CCc1c[nH]c(O)c1: 0.000
C=CC/C(C=O)=N\C: 1.198
CC#C[C@H]1O[C@@H]1CN: 2.584